Calculated positions (Å), relaxed molecules. Atoms in the order of the SMILES, hydrogens last

C1: at (-0.91, -1.93, 1.71)
C2: at (-0.30, -1.53, 0.76)
C3: at (0.44, -0.99, -0.38)
C4: at (0.45, 0.56, -0.42)
O5: at (1.19, 0.97, -1.52)
C6: at (1.02, 1.09, 0.84)
N7: at (1.43, 1.52, 1.83)
C8: at (-0.99, 1.09, -0.52)
O9: at (-1.31, 1.76, -1.47)
H10: at (-1.45, -2.30, 2.55)
H11: at (1.48, -1.32, -0.35)
H12: at (0.00, -1.33, -1.32)
H13: at (0.62, 1.58, -2.01)
H14: at (-1.68, 0.81, 0.28)

Bonds of each atom but hydrogen, with their lengths:
C1: C2 1.20, H10 1.06
C2: C1 1.20, C3 1.46
C3: C2 1.46, C4 1.55, H11 1.09, H12 1.09
C4: C3 1.55, O5 1.39, C6 1.48, C8 1.54
O5: C4 1.39, H13 0.97
C6: C4 1.48, N7 1.15
N7: C6 1.15
C8: C4 1.54, O9 1.21, H14 1.09
O9: C8 1.21

Double bond: C8=O9
Triple bonds: C1#C2, C6#N7

SMILES: C#CC[C@](O)(C#N)C=O

---

C1: at (-0.90, 3.15, 0.73)
C2: at (-0.57, 2.02, 0.47)
C3: at (-0.19, 0.68, 0.16)
C4: at (-0.61, 0.08, -1.04)
C5: at (-0.24, -1.22, -1.34)
C6: at (0.55, -1.95, -0.45)
C7: at (0.97, -1.36, 0.74)
C8: at (0.60, -0.05, 1.05)
H9: at (-1.19, 4.15, 0.96)
H10: at (-1.22, 0.65, -1.72)
H11: at (-0.56, -1.67, -2.26)
H12: at (0.84, -2.96, -0.68)
H13: at (1.59, -1.92, 1.43)
H14: at (0.92, 0.41, 1.97)

Bonds of each atom but hydrogen, with their lengths:
C1: C2 1.21, H9 1.07
C2: C1 1.21, C3 1.43
C3: C2 1.43, C4 1.41, C8 1.40
C4: C3 1.41, C5 1.38, H10 1.08
C5: C4 1.38, C6 1.40, H11 1.07
C6: C5 1.40, C7 1.39, H12 1.08
C7: C6 1.39, C8 1.40, H13 1.08
C8: C3 1.40, C7 1.40, H14 1.08

Triple bond: C1#C2
Aromatic bonds: C3:C4, C3:C8, C4:C5, C5:C6, C6:C7, C7:C8

SMILES: C#Cc1ccccc1